Computed electron affinities of radicals (isolated molecules, 298.15 K, ±0.03 eV)

radical: anion, electron affinity (eV)
O=C1NC(=O)C(c2ccccc2)[C]1C1CCC1: O=C1NC(=O)C(c2ccccc2)[C-]1C1CCC1, 2.252
O=C1NC(=O)C(C2CCC2)[C]1c1ccccc1: O=C1NC(=O)C(C2CCC2)[C-]1c1ccccc1, 2.356
O=C1[N]C(=O)C(C2CCC2)C1c1ccccc1: O=C1[N-]C(=O)C(C2CCC2)C1c1ccccc1, 4.146